# Calculated reaction thermochemistry (isolated molecules, 298.15 K, machine-learned potential, ±0.8 kcal/mol)

| reaction | type | reaction enthalpy (kcal/mol) |
| --- | --- | --- |
| COC(=O)C1CCC(SC)CC1 + O (water) = CO (methanol) + CSC1CCC(C(=O)O)CC1 | hydrolysis of the C(=O)-O bond | 4.9 |
| C=CC(SC=CC(=O)OC)C(C)(C)C + ClCl (chlorine) = C=CC(SC=CC(=O)OCCl)C(C)(C)C + Cl (hydrogen chloride) | chlorination of a saturated carbon | -27.0 |
| CCc1ccc(N(C(=O)OC)S(=O)(=O)c2nn[nH]n2)[nH]1 + ClCl (chlorine) = CCc1[nH]c(N(C(=O)OC)S(=O)(=O)c2nn[nH]n2)cc1Cl + Cl (hydrogen chloride) | chlorination of the aromatic ring | -26.6 |